**Bonds broken and formed, computed (gas phase, 298.15 K, bond dissociation enthalpies in kcal/mol, ±0.5 kcal/mol)**

CN(C)CCC[N+](=O)[O-] + hydrogen sulfide (S) → O=[N+]([O-])CCCS + dimethylamine (CNC); broken C-N in CN(C)CCC[N+](=O)[O-] 80.3, S-H in hydrogen sulfide (S) 90.9; formed C-S in O=[N+]([O-])CCCS 75.5, N-H in dimethylamine (CNC) 93.8; ΔH 171.2 - 169.3 = 1.9 kcal/mol